Vibrations (calculated, isolated molecules, harmonic)

C#C[C@H]1CCN(N(C)C)C(=O)C1, C9H14N2O:

Vibrational wavenumbers, cm⁻¹: 51, 66, 121, 128, 142, 182, 217, 235, 242, 275, 312, 403, 420, 444, 459, 472, 516, 553, 631, 653, 654, 668, 696, 832, 903, 925, 960, 1016, 1028, 1050, 1083, 1112, 1113, 1140, 1181, 1188, 1242, 1256, 1267, 1278, 1300, 1306, 1329, 1354, 1368, 1402, 1432, 1455, 1458, 1475, 1481, 1492, 1496, 1518, 1529, 1533, 1720, 2174, 3009, 3022, 3028, 3031, 3051, 3058, 3098, 3106, 3107, 3110, 3124, 3126, 3130, 3463
Zero-point energy: 583 kJ/mol
Entropy at 298.15 K (vibrations below 60 cm^-1 counted as 60): 455.9 J/(mol K)
Rotational constants (GHz): 2.219, 0.542, 0.487

CC(=O)CNCC(C)(C)C, C8H17NO:

Vibrational wavenumbers, cm⁻¹: 32, 58, 63, 103, 136, 185, 224, 254, 264, 275, 288, 336, 339, 405, 415, 433, 462, 515, 632, 769, 774, 834, 860, 940, 952, 954, 959, 966, 972, 1033, 1054, 1075, 1133, 1175, 1198, 1235, 1253, 1294, 1304, 1340, 1366, 1393, 1398, 1401, 1405, 1431, 1461, 1474, 1485, 1486, 1492, 1494, 1498, 1511, 1516, 1524, 1531, 1777, 2966, 3016, 3022, 3024, 3029, 3037, 3043, 3069, 3095, 3099, 3100, 3104, 3105, 3113, 3125, 3162, 3512
Zero-point energy: 639 kJ/mol
Entropy at 298.15 K (vibrations below 60 cm^-1 counted as 60): 461.6 J/(mol K)
Rotational constants (GHz): 2.688, 0.605, 0.581

C[C@H](CCl)OC(=O)CS, C5H9ClO2S:

Vibrational wavenumbers, cm⁻¹: 31, 49, 72, 118, 171, 201, 222, 238, 258, 325, 415, 426, 582, 593, 702, 744, 756, 842, 857, 906, 921, 993, 1028, 1059, 1102, 1179, 1188, 1239, 1276, 1311, 1322, 1373, 1392, 1427, 1464, 1484, 1498, 1509, 1794, 2714, 3056, 3069, 3093, 3100, 3136, 3150, 3166, 3170
Zero-point energy: 363 kJ/mol
Entropy at 298.15 K (vibrations below 60 cm^-1 counted as 60): 435.7 J/(mol K)
Rotational constants (GHz): 2.021, 0.561, 0.540

COc1ccc(-c2ccc([SiH3])s2)cc1, C11H12OSSi:

Vibrational wavenumbers, cm⁻¹: 38, 46, 58, 72, 92, 131, 171, 213, 236, 262, 270, 358, 392, 421, 431, 492, 503, 539, 595, 596, 633, 650, 687, 702, 733, 766, 810, 818, 825, 848, 904, 941, 951, 953, 970, 977, 978, 1027, 1035, 1082, 1099, 1131, 1183, 1199, 1213, 1229, 1268, 1286, 1317, 1338, 1356, 1450, 1474, 1482, 1507, 1517, 1541, 1577, 1622, 1662, 2251, 2256, 2262, 3023, 3092, 3161, 3178, 3189, 3200, 3208, 3218, 3222
Zero-point energy: 514 kJ/mol
Entropy at 298.15 K (vibrations below 60 cm^-1 counted as 60): 498.2 J/(mol K)
Rotational constants (GHz): 2.188, 0.209, 0.193

NC[C@H]1C[C@H]1c1ccc([N+](=O)[O-])cc1, C10H12N2O2:

Vibrational wavenumbers, cm⁻¹: 29, 47, 58, 98, 141, 178, 213, 258, 291, 304, 331, 417, 420, 446, 500, 532, 547, 629, 644, 710, 757, 770, 796, 846, 848, 853, 869, 881, 922, 962, 985, 995, 1000, 1034, 1072, 1078, 1086, 1128, 1135, 1137, 1176, 1194, 1202, 1210, 1252, 1321, 1328, 1346, 1380, 1386, 1407, 1447, 1456, 1504, 1515, 1540, 1582, 1648, 1652, 1659, 2991, 3072, 3148, 3162, 3176, 3184, 3205, 3234, 3234, 3238, 3498, 3586
Zero-point energy: 556 kJ/mol
Entropy at 298.15 K (vibrations below 60 cm^-1 counted as 60): 467.3 J/(mol K)
Rotational constants (GHz): 1.565, 0.351, 0.340

NC[C@H]1C[C@@H]1c1ccc([N+](=O)[O-])cc1, C10H12N2O2:

Vibrational wavenumbers, cm⁻¹: 35, 49, 65, 104, 115, 152, 209, 250, 264, 310, 352, 397, 419, 440, 474, 524, 532, 636, 649, 704, 758, 780, 784, 846, 858, 864, 870, 881, 932, 964, 973, 984, 994, 1033, 1063, 1097, 1103, 1112, 1126, 1130, 1137, 1203, 1213, 1230, 1251, 1323, 1342, 1351, 1382, 1386, 1395, 1434, 1459, 1494, 1507, 1541, 1581, 1650, 1652, 1666, 3036, 3083, 3140, 3142, 3152, 3186, 3188, 3232, 3233, 3233, 3498, 3583
Zero-point energy: 555 kJ/mol
Entropy at 298.15 K (vibrations below 60 cm^-1 counted as 60): 471.3 J/(mol K)
Rotational constants (GHz): 1.900, 0.284, 0.274